Calculated bonds broken and formed (gas phase, 298.15 K, bond dissociation enthalpies in kcal/mol, ±0.6 kcal/mol)

CC(C)CNC(=O)NCC(F)(F)F + N → NNCC(F)(F)F + CC(C)CNC=O
Broken: N-C in CC(C)CNC(=O)NCC(F)(F)F 94.8, N-H in N 107.2
Formed: N-N in NNCC(F)(F)F 65.8, C-H in CC(C)CNC=O 94.1
ΔH = 202.0 - 159.9 = 42.1 kcal/mol

CC(=O)CNC(=O)C(N)OC(C)=O + [H][H] → CNC(=O)C(N)OC(C)=O + CC=O
Broken: C-C in CC(=O)CNC(=O)C(N)OC(C)=O 74.7, H-H in [H][H] 104.1
Formed: C-H in CNC(=O)C(N)OC(C)=O 93.6, C-H in CC=O 89.1
ΔH = 178.8 - 182.7 = -3.9 kcal/mol

CN(C)CN(C)C(=O)CC(N)=O + OO → NO + CN(C)CN(C)C(=O)CC(=O)O
Broken: N-C in CN(C)CN(C)C(=O)CC(N)=O 102.0, O-O in OO 50.1
Formed: N-O in NO 63.6, C-O in CN(C)CN(C)C(=O)CC(=O)O 111.1
ΔH = 152.1 - 174.7 = -22.6 kcal/mol